## Conformers (calculated, gas phase, atoms numbered as in the SMILES, hydrogens last, machine-learned potential, ±0.1 kcal/mol)

### NC(=O)n1nnnc1[C@H](O)OC(F)(F)F

conformer	shape	ΔE (kcal/mol)
1	H16-N1-C2-O3 -3°; N1-C2-N4-N5 -9°; N7-C8-C9-O10 -129°; C8-C9-O10-H19 -58°; C8-C9-O11-C12 -143°; hydrogen bond O10-H···O3 1.83 Å	0.00
2	H16-N1-C2-O3 178°; N1-C2-N4-N5 5°; N7-C8-C9-O10 19°; C8-C9-O10-H19 -36°; C8-C9-O11-C12 -164°	1.65
3	H16-N1-C2-O3 -1°; N1-C2-N4-N5 -5°; N7-C8-C9-O10 -143°; C8-C9-O10-H19 -48°; C8-C9-O11-C12 69°; hydrogen bond O10-H···O3 1.76 Å	2.73
4	H16-N1-C2-O3 176°; N1-C2-N4-N5 9°; N7-C8-C9-O10 39°; C8-C9-O10-H19 -41°; C8-C9-O11-C12 -90°	3.11
5	H16-N1-C2-O3 179°; N1-C2-N4-N5 5°; N7-C8-C9-O10 19°; C8-C9-O10-H19 -35°; C8-C9-O11-C12 48°	3.33

19
NC(=O)n1nnnc1[C@H](O)OC(F)(F)F conformer 1, 0.00 kcal/mol
N 0.111 1.571 2.844
C 0.438 1.115 1.633
O 1.000 1.728 0.755
N 0.049 -0.246 1.434
N -0.412 -1.003 2.463
N -0.638 -2.169 1.992
N -0.344 -2.223 0.659
C 0.077 -1.030 0.329
C 0.471 -0.654 -1.072
O 1.699 -0.065 -1.180
O -0.587 0.206 -1.527
C -0.927 0.069 -2.825
F 0.104 0.244 -3.646
F -1.849 0.970 -3.100
F -1.427 -1.142 -3.082
H 0.390 2.505 3.081
H -0.317 0.964 3.520
H 0.478 -1.573 -1.653
H 1.684 0.733 -0.626

19
NC(=O)n1nnnc1[C@H](O)OC(F)(F)F conformer 2, 1.65 kcal/mol
N -0.883 1.327 -2.801
C -0.788 0.991 -1.509
O -1.675 0.853 -0.709
N 0.576 0.789 -1.100
N 1.630 1.033 -1.913
N 2.688 0.782 -1.235
N 2.366 0.374 0.026
C 1.061 0.385 0.090
C 0.290 -0.063 1.297
O 1.087 -0.079 2.412
O -0.177 -1.367 0.917
C -1.170 -1.897 1.667
F -1.652 -2.937 1.009
F -0.744 -2.316 2.854
F -2.160 -1.034 1.884
H -0.060 1.437 -3.366
H -1.797 1.509 -3.170
H -0.566 0.575 1.490
H 1.973 -0.363 2.156

19
NC(=O)n1nnnc1[C@H](O)OC(F)(F)F conformer 3, 2.73 kcal/mol
N 1.596 -1.301 -2.050
C 0.697 -1.109 -1.085
O -0.432 -1.548 -1.057
N 1.190 -0.296 -0.020
N 2.484 0.116 -0.015
N 2.639 0.842 1.025
N 1.476 0.935 1.730
C 0.585 0.238 1.073
C -0.836 0.113 1.580
O -1.416 -1.104 1.392
O -1.635 1.232 1.137
C -1.952 1.383 -0.158
F -2.699 0.393 -0.639
F -2.625 2.511 -0.280
F -0.865 1.464 -0.947
H 1.328 -1.874 -2.828
H 2.518 -0.908 -1.977
H -0.777 0.306 2.645
H -1.276 -1.391 0.473

19
NC(=O)n1nnnc1[C@H](O)OC(F)(F)F conformer 4, 3.11 kcal/mol
N -2.319 1.939 0.420
C -1.659 0.841 0.034
O -1.825 0.189 -0.963
N -0.641 0.461 0.979
N -0.525 1.051 2.193
N 0.422 0.448 2.810
N 0.950 -0.539 2.035
C 0.285 -0.516 0.908
C 0.598 -1.446 -0.234
O 0.914 -2.689 0.241
O 1.760 -0.929 -0.918
C 1.549 -0.064 -1.923
F 2.713 0.215 -2.473
F 1.005 1.087 -1.496
F 0.737 -0.549 -2.860
H -2.126 2.366 1.309
H -3.082 2.248 -0.152
H -0.229 -1.529 -0.929
H 1.472 -2.583 1.021

### NC(=O)n1nnnc1CO/C=N/O

conformer	shape	ΔE (kcal/mol)
1	H14-N1-C2-O3 176°; N1-C2-N4-N5 7°; N7-C8-C9-O10 -109°; C8-C9-O10-C11 -175°; C9-O10-C11-N12 -2°	0.00
2	H14-N1-C2-O3 -3°; N1-C2-N4-N5 -5°; N7-C8-C9-O10 9°; C8-C9-O10-C11 75°; C9-O10-C11-N12 1°	0.16
3	H14-N1-C2-O3 1°; N1-C2-N4-N5 3°; N7-C8-C9-O10 -6°; C8-C9-O10-C11 -76°; C9-O10-C11-N12 -2°	0.17
4	H14-N1-C2-O3 180°; N1-C2-N4-N5 0°; N7-C8-C9-O10 -1°; C8-C9-O10-C11 180°; C9-O10-C11-N12 0°	1.13

19
NC(=O)n1nnnc1CO/C=N/O conformer 1, 0.00 kcal/mol
N -0.734 2.182 2.484
C -0.243 1.251 1.653
O 0.053 0.115 1.913
N -0.082 1.753 0.317
N -0.269 3.057 0.011
N 0.010 3.188 -1.234
N 0.376 1.992 -1.778
C 0.315 1.113 -0.808
C 0.603 -0.336 -0.942
O -0.648 -1.010 -0.826
C -0.564 -2.348 -0.813
N 0.547 -2.950 -0.943
O 0.329 -4.342 -0.893
H -0.894 3.120 2.163
H -0.825 1.938 3.452
H 1.043 -0.515 -1.921
H 1.280 -0.680 -0.163
H -1.518 -2.841 -0.689
H 1.219 -4.688 -0.983

19
NC(=O)n1nnnc1CO/C=N/O conformer 2, 0.16 kcal/mol
N -1.531 2.974 -0.869
C -0.503 2.116 -0.818
O 0.382 1.979 -1.625
N -0.529 1.303 0.356
N -1.441 1.476 1.345
N -1.163 0.613 2.248
N -0.081 -0.141 1.894
C 0.298 0.295 0.720
C 1.449 -0.211 -0.091
O 1.979 -1.393 0.476
C 1.246 -2.503 0.284
N 0.162 -2.484 -0.376
O -0.371 -3.786 -0.441
H -1.566 3.616 -1.637
H -2.187 3.028 -0.110
H 2.255 0.518 -0.081
H 1.133 -0.371 -1.119
H 1.675 -3.387 0.737
H -1.205 -3.641 -0.890

19
NC(=O)n1nnnc1CO/C=N/O conformer 3, 0.17 kcal/mol
N -3.035 0.715 -1.589
C -2.152 -0.064 -0.948
O -2.029 -1.260 -1.034
N -1.295 0.679 -0.081
N -1.423 2.017 0.106
N -0.529 2.350 0.958
N 0.203 1.267 1.354
C -0.281 0.242 0.701
C 0.185 -1.177 0.795
O 1.338 -1.267 1.609
C 2.484 -0.859 1.038
N 2.528 -0.454 -0.165
O 3.855 -0.118 -0.497
H -3.688 0.272 -2.206
H -3.053 1.706 -1.427
H 0.369 -1.572 -0.201
H -0.577 -1.783 1.277
H 3.339 -0.916 1.698
H 3.760 0.222 -1.389

19
NC(=O)n1nnnc1CO/C=N/O conformer 4, 1.13 kcal/mol
N 0.113 2.494 -2.729
C 0.219 1.454 -1.892
O 0.845 0.437 -2.053
N -0.525 1.645 -0.687
N -1.256 2.763 -0.450
N -1.789 2.610 0.702
N -1.435 1.412 1.256
C -0.653 0.827 0.384
C 0.002 -0.505 0.509
O -0.372 -1.027 1.771
C 0.133 -2.238 2.044
N 0.885 -2.852 1.225
O 1.261 -4.093 1.778
H -0.448 3.290 -2.485
H 0.599 2.442 -3.604
H 1.085 -0.411 0.429
H -0.314 -1.167 -0.298
H -0.163 -2.619 3.012
H 1.814 -4.462 1.088

### NC(=O)n1nnnc1NC(=O)[C@]1(CCO)CC[C@@H](Cl)NC1

conformer	shape	ΔE (kcal/mol)
1	H22-N1-C2-O3 179°; N1-C2-N4-N5 3°; N7-C8-N9-C10 -20°; C8-N9-C10-O11 -3°; N9-C10-C12-C13 -139°; C10 on C12 axial; C13 on C12 equatorial; Cl19 on C18 axial; hydrogen bond N9-H···O3 2.14 Å; hydrogen bond N9-H···N20 1.94 Å	0.00
2	H22-N1-C2-O3 0°; N1-C2-N4-N5 -2°; N7-C8-N9-C10 0°; C8-N9-C10-O11 1°; N9-C10-C12-C13 -71°; C10 on C12 axial; C13 on C12 equatorial; Cl19 on C18 axial; hydrogen bond N9-H···O3 1.96 Å	0.63
3	H22-N1-C2-O3 180°; N1-C2-N4-N5 0°; N7-C8-N9-C10 -4°; C8-N9-C10-O11 1°; N9-C10-C12-C13 -170°; hydrogen bond N9-H···O3 2.10 Å; hydrogen bond N9-H···N20 2.02 Å	3.24
4	H22-N1-C2-O3 8°; N1-C2-N4-N5 24°; N7-C8-N9-C10 -130°; C8-N9-C10-O11 -2°; N9-C10-C12-C13 -172°; hydrogen bond N9-H···N20 2.04 Å	3.27
5	H22-N1-C2-O3 7°; N1-C2-N4-N5 23°; N7-C8-N9-C10 -129°; C8-N9-C10-O11 -4°; N9-C10-C12-C13 -176°; hydrogen bond N9-H···N20 2.03 Å	5.32

### NC(=O)n1nnnc1NO

conformer	shape	ΔE (kcal/mol)
1	H11-N1-C2-O3 -2°; N1-C2-N4-N5 -6°; N7-C8-N9-O10 130°; C8-N9-O10-H14 89°; hydrogen bond O10-H···O3 1.92 Å	0.00
2	H11-N1-C2-O3 177°; N1-C2-N4-N5 5°; N7-C8-N9-O10 33°; C8-N9-O10-H14 -102°; hydrogen bond N9-H···O3 2.11 Å	0.48

14
NC(=O)n1nnnc1NO conformer 1, 0.00 kcal/mol
N 0.818 -1.770 1.398
C 0.578 -0.512 1.009
O 0.827 0.493 1.635
N -0.024 -0.449 -0.281
N -0.181 -1.572 -1.047
N -0.589 -1.181 -2.191
N -0.742 0.173 -2.233
C -0.384 0.609 -1.050
N -0.274 1.926 -0.672
O -0.959 2.199 0.542
H 1.274 -1.905 2.280
H 0.621 -2.539 0.783
H -0.688 2.521 -1.375
H -0.276 2.009 1.202

14
NC(=O)n1nnnc1NO conformer 2, 0.48 kcal/mol
N 0.483 -0.898 -2.394
C 0.453 -0.005 -1.397
O 0.893 1.123 -1.413
N -0.175 -0.500 -0.229
N -0.617 -1.789 -0.098
N -1.018 -1.907 1.107
N -0.873 -0.746 1.813
C -0.347 0.110 0.971
N -0.107 1.441 1.181
O 0.227 1.725 2.516
H 0.128 -1.828 -2.254
H 0.949 -0.637 -3.241
H 0.589 1.826 0.555
H -0.586 2.083 2.883